## Conformers (computed, gas phase, atoms numbered as in the SMILES, hydrogens last, ±0.004 eV)

### N/C(C#CC(F)(F)F)=C/c1ncnc(Sc2n[nH]c(Cl)n2)n1

| conformer | shape | energy above the lowest (eV) |
| --- | --- | --- |
| 1 | H23-N1-C2-C3 -26°; C2-C9-C10-N11 -166°; N13-C14-S15-C16 -168°; C14-S15-C16-N17 -121° | 0.000 |
| 2 | H23-N1-C2-C3 -24°; C2-C9-C10-N11 -177°; N13-C14-S15-C16 -3°; C14-S15-C16-N17 101° | 0.032 |
| 3 | H23-N1-C2-C3 164°; C2-C9-C10-N11 2°; N13-C14-S15-C16 -176°; C14-S15-C16-N17 -104° | 0.046 |
| 4 | H23-N1-C2-C3 -27°; C2-C9-C10-N11 149°; N13-C14-S15-C16 167°; C14-S15-C16-N17 -91° | 0.060 |

### O/N=C/[C@H]1CCCc2[nH]nnc21

| conformer | shape | energy above the lowest (eV) |
| --- | --- | --- |
| 1 | H13-O1-N2-C3 180°; N2-C3-C4-C5 7° | 0.000 |
| 2 | H13-O1-N2-C3 179°; N2-C3-C4-C5 8° | 0.016 |
| 3 | H13-O1-N2-C3 -177°; N2-C3-C4-C5 107° | 0.019 |
| 4 | H13-O1-N2-C3 -177°; N2-C3-C4-C5 110° | 0.048 |